Distorted molecules: computed positions (Å), displacements from the relaxed shape (Å), forces (eV/Å, ±0.009) and work on the way back, half of force times distance (eV); atoms in the order of the SMILES, hydrogens last

CCC#CCCC#N

atom	x (Å)	y (Å)	z (Å)	dx (Å)	dy (Å)	dz (Å)	Fx (eV/Å)	Fy (eV/Å)	Fz (eV/Å)	work (eV)
C1	1.356	-1.242	-2.399	0.121	0.041	0.044	-11.806	-0.770	-9.903	0.948
C2	0.034	-1.857	-1.707	-0.044	0.027	-0.061	5.210	1.345	4.552	0.235
C3	-0.330	-0.990	-0.450	-0.017	0.054	0.064	2.297	-5.387	-7.476	0.404
C4	-0.746	-0.368	0.424	-0.116	-0.027	0.010	-1.086	2.358	4.130	-0.052
C5	-1.039	0.435	1.543	-0.046	-0.087	0.008	1.338	3.514	-0.641	0.186
C6	-0.134	1.735	1.547	-0.033	-0.036	-0.036	-0.203	1.362	1.773	0.053
C7	-0.513	2.685	2.760	-0.053	0.051	0.053	2.090	-5.003	-5.886	0.339
N8	-0.759	3.326	3.641	0.008	0.030	0.037	-1.240	3.049	4.053	-0.116
H9	1.999	-1.170	-1.788	-0.115	-0.006	0.024	8.951	0.717	7.967	0.421
H10	1.064	-0.225	-2.835	0.100	0.080	-0.001	0.691	-1.341	0.558	0.019
H11	1.508	-1.959	-3.273	0.013	-0.029	0.006	0.529	1.141	1.205	0.009
H12	0.483	-2.838	-1.362	0.130	0.034	-0.086	-1.194	0.847	-0.025	0.062
H13	-0.769	-2.015	-2.287	0.018	0.008	0.009	-2.644	-0.315	-2.201	0.035
H14	-1.985	0.860	1.386	0.051	0.033	-0.062	-1.751	0.038	0.661	0.065
H15	-0.819	0.057	2.490	0.079	0.082	0.017	-0.449	-1.260	1.346	0.058
H16	-0.201	2.405	0.704	-0.001	0.067	0.046	-0.536	-0.231	-0.609	0.021
H17	0.931	1.489	1.582	-0.012	0.006	-0.098	-0.197	-0.061	0.495	0.023

Sum of the work: 2.712 eV. Energy above the relaxed shape: 2.590 eV

N#CC(=O)CC(=O)CF

atom	x (Å)	y (Å)	z (Å)	dx (Å)	dy (Å)	dz (Å)	Fx (eV/Å)	Fy (eV/Å)	Fz (eV/Å)	work (eV)
N1	-1.684	3.206	-1.073	0.000	0.000	0.000	3.146	-11.328	1.877	0.000
C2	-1.290	1.774	-0.836	0.092	-0.330	0.055	-10.946	35.410	-5.851	6.507
C3	-0.947	0.712	-0.660	0.000	0.000	0.000	9.118	-19.718	3.621	0.000
O4	-1.749	-0.184	-0.642	0.000	0.000	0.000	-2.322	-3.700	0.182	0.000
C5	0.539	0.535	-0.487	0.000	0.000	0.000	0.949	-0.542	0.119	0.000
C6	0.872	-0.899	-0.129	0.000	0.000	0.000	0.054	0.091	0.000	0.000
O7	1.518	-1.611	-0.855	0.000	0.000	0.000	0.007	-0.061	-0.023	0.000
C8	0.350	-1.428	1.188	0.000	0.000	0.000	-0.004	-0.007	0.006	0.000
F9	-0.141	-0.398	1.968	0.000	0.000	0.000	-0.006	0.014	0.002	0.000
H10	1.039	0.795	-1.421	0.000	0.000	0.000	0.002	-0.074	0.054	0.000
H11	0.881	1.222	0.290	0.000	0.000	0.000	0.010	-0.073	0.013	0.000
H12	1.157	-1.924	1.723	0.000	0.000	0.000	0.004	-0.001	0.004	0.000
H13	-0.456	-2.131	0.988	0.000	0.000	0.000	-0.013	-0.010	-0.005	0.000

Sum of the work: 6.507 eV. Energy above the relaxed shape: 6.433 eV

C=CC(C=C)OC/C=C\c1cccs1

atom	x (Å)	y (Å)	z (Å)	dx (Å)	dy (Å)	dz (Å)	Fx (eV/Å)	Fy (eV/Å)	Fz (eV/Å)	work (eV)
C1	-4.059	-0.514	-0.863	0.000	0.000	0.000	0.917	2.061	2.480	0.000
C2	-3.231	0.150	0.052	-0.041	0.087	0.089	2.070	-7.363	-7.743	0.707
C3	-1.720	-0.222	-0.006	0.000	0.000	0.000	-0.685	0.861	0.761	0.000
C4	-1.303	-0.732	1.346	0.000	0.000	0.000	0.102	-0.043	-0.060	0.000
C5	-0.389	-0.137	2.111	0.000	0.000	0.000	0.017	0.026	-0.001	0.000
O6	-1.416	-1.179	-1.013	0.000	0.000	0.000	-0.602	0.151	0.105	0.000
C7	-0.023	-1.245	-1.294	0.000	0.000	0.000	0.040	0.084	0.061	0.000
C8	0.393	-0.067	-2.118	0.000	0.000	0.000	0.011	0.021	-0.007	0.000
C9	1.268	0.888	-1.772	0.000	0.000	0.000	-0.012	-0.034	0.017	0.000
C10	2.058	0.925	-0.541	0.000	0.000	0.000	0.008	-0.001	-0.004	0.000
C11	2.743	-0.073	0.105	0.000	0.000	0.000	-0.014	0.022	-0.010	0.000
C12	3.375	0.367	1.298	0.000	0.000	0.000	0.020	-0.033	0.027	0.000
C13	3.168	1.695	1.541	0.000	0.000	0.000	-0.011	-0.001	-0.015	0.000
S14	2.211	2.414	0.320	0.000	0.000	0.000	0.000	-0.002	-0.004	0.000
H15	-5.109	-0.264	-0.821	0.000	0.000	0.000	-0.154	-0.116	-0.159	0.000
H16	-3.732	-1.238	-1.593	0.000	0.000	0.000	0.281	0.121	0.194	0.000
H17	-3.526	0.786	0.697	0.000	0.000	0.000	-2.041	4.297	4.349	0.000
H18	-1.176	0.711	-0.208	0.000	0.000	0.000	0.099	-0.053	-0.009	0.000
H19	-1.792	-1.643	1.670	0.000	0.000	0.000	-0.004	-0.006	0.003	0.000
H20	-0.117	-0.535	3.078	0.000	0.000	0.000	-0.009	0.005	0.033	0.000
H21	0.114	0.767	1.785	0.000	0.000	0.000	0.002	-0.024	0.006	0.000
H22	0.118	-2.171	-1.850	0.000	0.000	0.000	-0.023	-0.008	0.001	0.000
H23	0.547	-1.308	-0.366	0.000	0.000	0.000	-0.015	0.004	-0.013	0.000
H24	-0.136	0.046	-3.057	0.000	0.000	0.000	-0.001	0.000	0.001	0.000
H25	1.393	1.731	-2.442	0.000	0.000	0.000	0.004	0.009	-0.007	0.000
H26	2.812	-1.078	-0.280	0.000	0.000	0.000	0.004	0.000	-0.001	0.000
H27	3.963	-0.271	1.941	0.000	0.000	0.000	-0.014	0.014	-0.013	0.000
H28	3.528	2.285	2.366	0.000	0.000	0.000	0.008	0.006	0.007	0.000

Sum of the work: 0.707 eV. Energy above the relaxed shape: 0.654 eV

S[C@H]1C[C@@H]1c1ccccc1

atom	x (Å)	y (Å)	z (Å)	dx (Å)	dy (Å)	dz (Å)	Fx (eV/Å)	Fy (eV/Å)	Fz (eV/Å)	work (eV)
S1	-3.762	-0.226	0.208	0.002	0.013	0.002	-0.771	-0.286	0.085	0.003
C2	-2.152	0.449	0.238	-0.003	-0.056	-0.004	1.288	2.318	-0.744	0.065
C3	-1.473	0.846	1.563	0.013	0.011	0.012	-0.307	-1.076	-0.999	0.014
C4	-0.993	-0.355	0.748	0.029	-0.004	-0.007	-2.176	-0.449	1.437	0.036
C5	0.278	-0.336	0.064	-0.015	-0.006	0.012	0.689	0.171	-0.923	0.011
C6	1.434	0.003	0.716	-0.028	0.000	-0.018	1.250	0.476	1.576	0.032
C7	2.677	-0.007	0.069	-0.014	0.003	-0.012	0.797	0.496	1.480	0.014
C8	2.742	-0.331	-1.256	-0.021	0.027	0.007	1.359	-0.616	-1.205	0.027
C9	1.595	-0.727	-1.931	-0.005	-0.038	0.021	-0.063	0.790	0.128	0.014
C10	0.376	-0.650	-1.288	0.001	0.026	0.009	-0.825	-0.816	-0.556	0.014
H11	-4.494	0.868	0.533	-0.030	0.013	0.002	0.433	-0.254	-0.080	0.008
H12	-1.896	1.140	-0.620	0.013	0.000	-0.020	-0.365	-0.953	1.016	0.013
H13	-0.830	1.702	1.571	0.015	-0.004	0.007	0.096	0.344	-0.110	0.000
H14	-2.061	0.673	2.445	-0.012	0.023	-0.007	0.040	-0.122	0.214	0.002
H15	-1.338	-1.327	1.147	-0.013	-0.012	0.001	0.458	0.495	-0.139	0.006
H16	1.416	0.296	1.787	0.011	0.019	0.008	-0.146	-0.311	-0.827	0.007
H17	3.616	0.228	0.641	0.027	-0.023	0.019	-1.187	-0.140	-0.667	0.021
H18	3.715	-0.344	-1.795	-0.001	0.021	-0.024	-0.829	0.031	0.546	0.006
H19	1.659	-0.968	-2.968	0.010	-0.012	0.030	-0.085	-0.216	-0.451	0.006
H20	-0.538	-0.912	-1.835	-0.008	0.017	-0.001	0.347	0.119	0.218	0.000

Sum of the work: 0.297 eV. Energy above the relaxed shape: 0.298 eV

Nc1ccc(CC(=O)O/N=C/[C@H]2CO2)cc1

atom	x (Å)	y (Å)	z (Å)	dx (Å)	dy (Å)	dz (Å)	Fx (eV/Å)	Fy (eV/Å)	Fz (eV/Å)	work (eV)
N1	-4.640	0.736	1.494	-0.089	0.024	-0.069	2.330	0.523	4.960	0.269
C2	-3.234	1.018	1.287	-0.040	0.027	-0.096	-1.466	-2.243	7.623	0.367
C3	-2.742	1.255	0.127	-0.046	-0.055	0.008	5.328	1.972	-4.176	0.193
C4	-1.310	1.624	-0.139	0.050	-0.027	-0.095	-4.536	-4.906	19.701	0.983
C5	-0.431	1.684	1.137	0.058	-0.006	0.096	-3.328	-0.255	-3.895	0.283
C6	1.073	2.014	0.832	0.102	-0.011	-0.028	-3.253	-4.145	0.527	0.150
C7	1.833	0.693	0.879	0.043	-0.066	0.045	-3.048	3.294	-5.504	0.298
O8	2.231	0.174	1.800	-0.105	-0.077	0.035	2.552	-2.989	5.149	-0.071
O9	1.801	0.221	-0.404	0.026	-0.030	0.038	0.925	-0.743	0.270	-0.028
N10	2.515	-1.061	-0.567	0.076	-0.073	-0.026	-1.070	2.537	1.247	0.149
C11	2.373	-1.305	-1.775	0.006	0.094	-0.032	-1.071	-3.126	-3.119	0.100
C12	2.989	-2.663	-2.158	0.002	0.029	-0.090	-3.620	0.763	6.033	0.264
C13	2.365	-3.698	-3.070	-0.075	-0.185	0.080	-1.545	7.548	-0.719	0.669
O14	3.516	-2.651	-3.277	-0.106	0.093	0.073	3.256	-1.888	-7.010	0.516
C15	-1.098	1.375	2.442	-0.107	0.007	0.141	3.477	0.236	-3.387	0.424
C16	-2.353	0.930	2.548	-0.029	-0.096	0.074	-2.537	1.159	-3.051	0.132
H17	-4.758	0.194	2.453	-0.004	0.042	0.078	0.107	1.421	-3.059	0.090
H18	-5.013	0.269	0.753	-0.003	-0.077	0.007	-1.359	-1.678	-2.155	-0.059
H19	-3.356	1.276	-0.714	0.003	-0.020	0.022	-1.109	-0.015	-1.279	0.016
H20	-1.097	1.876	-0.936	-0.106	-0.014	0.098	4.336	4.203	-13.801	0.935
H21	1.071	2.497	-0.069	-0.048	-0.077	-0.001	0.453	1.146	-2.125	0.054
H22	1.418	2.524	1.599	0.082	-0.098	-0.093	1.834	2.937	3.354	0.225
H23	1.780	-0.818	-2.623	-0.095	0.014	-0.094	0.877	0.001	1.609	0.117
H24	3.471	-3.030	-1.298	-0.058	0.137	-0.038	1.136	-0.699	1.017	0.100
H25	2.647	-4.667	-3.193	0.061	-0.082	-0.079	0.624	-2.305	-0.130	-0.119
H26	1.544	-3.076	-3.596	-0.025	0.089	0.097	0.886	-2.503	0.491	0.099
H27	-0.363	1.332	3.200	-0.035	-0.047	0.043	0.175	0.052	1.284	-0.023
H28	-2.769	0.739	3.517	-0.074	-0.048	0.055	-0.353	-0.301	0.146	-0.024

Sum of the work: 6.108 eV. Energy above the relaxed shape: 5.876 eV